Calculated conformers (isolated molecules, atoms numbered as in the SMILES, hydrogens last, from a machine-learned potential, ±0.1 kcal/mol):

CO/C(CC(C)C)=N\CO

conformer: shape | energy above the lowest (kcal/mol)
- 1: C1-O2-C3-C4 7°; O2-C3-C4-C5 -174°; C3-C4-C5-C6 72°; C3-N8-C9-O10 170°; N8-C9-O10-H25 32° | 0.00
- 2: C1-O2-C3-C4 -1°; O2-C3-C4-C5 172°; C3-C4-C5-C6 -71°; C3-N8-C9-O10 174°; N8-C9-O10-H25 21° | 0.11
- 3: C1-O2-C3-C4 21°; O2-C3-C4-C5 76°; C3-C4-C5-C6 67°; C3-N8-C9-O10 -61°; N8-C9-O10-H25 65° | 0.87
- 4: C1-O2-C3-C4 7°; O2-C3-C4-C5 106°; C3-C4-C5-C6 -63°; C3-N8-C9-O10 -179°; N8-C9-O10-H25 0° | 1.07

CC(C)[C@@H](C=O)C[Si](C)(C)C

- 1: C1-C2-C4-C5 -71°; C2-C4-C5-O6 118°; C2-C4-C7-Si8 154°; C4-C7-Si8-C9 176° | 0.00
- 2: C1-C2-C4-C5 -179°; C2-C4-C5-O6 -123°; C2-C4-C7-Si8 180°; C4-C7-Si8-C9 79° | 0.39
- 3: C1-C2-C4-C5 60°; C2-C4-C5-O6 9°; C2-C4-C7-Si8 60°; C4-C7-Si8-C9 -82° | 1.34
- 4: C1-C2-C4-C5 44°; C2-C4-C5-O6 99°; C2-C4-C7-Si8 158°; C4-C7-Si8-C9 -68° | 1.52